Computed forces (kJ/mol/nm, ±9) and positions (nm), distorted molecules. Atoms in the order of the SMILES, hydrogens last

# CP(C)[C@@H](O)/C=C\C(=O)C1CC1

Energy above the relaxed shape: 554.7 kJ/mol

27
forces, positions
C -2820 662 -2352 -0.2443 0.1574 0.1935
P 1415 206 83 -0.0728 0.1291 0.2267
C 4208 2920 3474 -0.0094 0.2180 0.0810
C 1740 3010 7117 -0.0493 -0.0595 0.1785
O 140 -521 -2497 -0.1198 -0.1137 0.3079
C -6122 -3720 884 -0.1190 -0.0735 0.0630
C 4324 -7 -6348 -0.0762 -0.0998 -0.0532
C -6455 -1196 -540 0.0835 -0.0839 -0.0904
O 3252 1365 2169 0.1514 -0.0399 -0.0068
C -11987 1602 -1496 0.1224 -0.1260 -0.2225
C 712 3711 -2224 0.2076 -0.0317 -0.3018
C 14986 -10998 2013 0.2420 -0.1523 -0.2529
H 877 829 1883 -0.2791 0.1311 0.0831
H -387 -825 836 -0.3067 0.0930 0.2501
H 1084 -1003 -453 -0.2866 0.2600 0.2197
H -1670 97 510 0.1058 0.2059 0.0708
H -168 -1742 -155 -0.0216 0.3322 0.0932
H -2030 -1311 -3862 -0.0416 0.1869 -0.0070
H -1427 -431 -376 0.0623 -0.0709 0.1859
H 496 375 -658 -0.0824 -0.0804 0.3904
H 2056 1583 1080 -0.2317 -0.1140 0.0615
H 449 71 267 -0.1455 -0.1226 -0.1352
H 527 126 1907 0.0439 -0.1613 -0.2984
H 364 1833 743 0.2519 0.0426 -0.2452
H -1058 33 333 0.2167 -0.0193 -0.4098
H -1511 1320 -2817 0.3135 -0.1725 -0.1478
H -996 2014 480 0.2757 -0.2482 -0.3113

# C1CC(COCC2CCC2)C1

Energy above the relaxed shape: 35.9 kJ/mol

29
forces, positions
C -56 51 52 0.2794 0.2408 -0.1504
C -753 5101 3110 0.1619 0.1405 -0.1542
C -18 72 7 0.1701 0.1322 -0.0003
C 37 19 -1 0.0419 0.1248 0.0778
O -12 -6 4 -0.0198 0.0006 0.0520
C 18 -5 -14 -0.1431 -0.0123 0.1195
C -9 -27 2 -0.2059 -0.1446 0.0842
C 9 1 2 -0.2240 -0.1818 -0.0647
C -20 -5 -5 -0.1900 -0.3277 -0.0272
C -40 12 6 -0.1235 -0.2743 0.1016
C 20 1 31 0.2462 0.2667 -0.0017
H 8 10 2 0.2765 0.3254 -0.2185
H 16 -22 -10 0.3751 0.1900 -0.1610
H 8 77 58 0.0691 0.1893 -0.1846
H 750 -5290 -3239 0.1726 0.0598 -0.2042
H -1 -6 -8 0.2363 0.0508 0.0298
H -3 2 -1 -0.0248 0.2067 0.0475
H -6 -5 1 0.0613 0.1359 0.1854
H -8 10 -2 -0.2098 0.0700 0.0908
H -2 3 9 -0.1268 -0.0056 0.2279
H 13 2 -2 -0.3012 -0.1533 0.1369
H -2 -2 5 -0.1447 -0.1370 -0.1244
H -5 -2 -1 -0.3204 -0.1616 -0.1109
H 4 2 -4 -0.1285 -0.3850 -0.0961
H 16 5 1 -0.2802 -0.3845 -0.0044
H 27 2 -1 -0.0179 -0.2538 0.0856
H 2 1 -2 -0.1365 -0.3309 0.1936
H 8 -7 0 0.1767 0.3502 0.0089
H -2 8 -2 0.3285 0.2798 0.0682

# NC[C@@H](CC=O)C(N)=O

Energy above the relaxed shape: 25.3 kJ/mol

19
forces, positions
N -939 1813 1378 -0.0066 0.1704 0.1564
C 200 -491 -1289 0.0696 0.1555 0.0369
C -283 -655 1217 0.0348 0.0228 -0.0311
C -63 1089 -848 0.0471 -0.0957 0.0713
C -421 -754 2460 0.0744 -0.2269 0.0082
O 195 -196 -2060 0.0775 -0.2534 -0.1073
C 1530 120 -554 -0.1068 0.0288 -0.0879
N 760 -2262 -877 -0.1354 -0.0669 -0.1764
O -1125 856 535 -0.1799 0.1221 -0.0665
H -362 -1035 -411 0.0287 0.2547 0.2069
H 692 -369 67 -0.1037 0.1957 0.1317
H 85 -108 288 0.0567 0.2354 -0.0381
H 414 106 -68 0.1736 0.1499 0.0657
H 248 92 -240 0.1019 0.0012 -0.1131
H 12 -95 59 -0.0435 -0.1040 0.1315
H 82 97 90 0.1273 -0.0771 0.1426
H 162 284 -263 0.0852 -0.3097 0.0834
H -938 1364 546 -0.0691 -0.1455 -0.1981
H -250 142 -33 -0.2258 -0.0693 -0.2188

# O=[N+]([O-])c1ccn[nH]1

Energy above the relaxed shape: 173.0 kJ/mol

11
forces, positions
O -139 -1143 -98 0.1825 0.1629 -0.0940
N -722 3767 703 0.1508 0.0412 -0.0971
O 1443 -2427 -1247 0.2126 -0.0440 -0.1487
C 1385 2780 526 0.0270 0.0136 -0.0320
C -1421 -6733 1185 -0.0253 -0.1022 0.0006
C 1154 4560 -2135 -0.1365 -0.0798 0.0905
N 3494 -1582 -319 -0.1569 0.0588 0.1000
N -4680 -6890 1693 -0.0290 0.1159 0.0361
H -540 3410 284 0.0085 -0.2171 -0.0235
H -380 -452 216 -0.2073 -0.1460 0.1329
H 405 4708 -809 -0.0342 0.2081 0.0350

# CC(=O)CCC(=O)[S@@](C)=O

Energy above the relaxed shape: 1107.1 kJ/mol

20
forces, positions
C 5626 -3814 -11003 -0.0344 0.2949 -0.0178
C 547 21312 18205 -0.0339 0.1294 -0.0200
O -1453 -7249 13286 -0.0497 0.0954 0.0822
C -1139 -14746 -30060 -0.0357 0.0977 -0.1259
C -3160 -6794 -1129 -0.0320 -0.0560 -0.1149
C -3708 -3476 -32 0.0795 -0.1112 -0.0379
O 6252 3579 -203 0.1898 -0.0839 -0.0321
S -1568 939 -573 0.0703 -0.2827 0.0446
C 3204 4654 2143 0.0680 -0.2020 0.1987
O -812 -1057 -112 -0.0662 -0.3324 0.0224
H -591 -899 436 0.0648 0.3422 -0.0465
H -3610 4919 11187 -0.0615 0.3374 0.0544
H -854 -214 -1296 -0.0944 0.3432 -0.0913
H 112 1014 436 -0.1241 0.1085 -0.1895
H 1471 1402 -931 0.0471 0.1114 -0.1870
H 2620 1814 -1362 -0.1343 -0.1118 -0.0618
H -281 3251 2223 -0.0230 -0.1497 -0.2155
H -3137 -2081 -677 0.1821 -0.1374 0.2166
H 104 -249 -1709 -0.0051 -0.1226 0.2293
H 377 -2302 1170 0.0550 -0.2561 0.2861

# CC#C[C@@](N)(O)Cc1ccncc1

Energy above the relaxed shape: 38.9 kJ/mol

25
forces, positions
C -370 1293 1475 0.1984 -0.1733 0.2543
C 545 -2232 2772 0.1768 -0.0885 0.1378
C -487 2795 -3563 0.1596 -0.0210 0.0436
C -468 -110 763 0.1365 0.0630 -0.0789
N 1541 -903 762 0.2452 0.1522 -0.1021
O -561 -421 -19 0.1230 -0.0234 -0.1909
C 3 -1894 1387 0.0091 0.1527 -0.0614
C 1172 1107 618 -0.1164 0.0665 -0.0456
C -1604 -1261 -458 -0.1593 0.0297 0.0805
C 1394 1378 -1544 -0.2757 -0.0502 0.0932
N -599 -754 53 -0.3446 -0.0880 -0.0136
C -479 110 -978 -0.2996 -0.0556 -0.1341
C 312 110 -1520 -0.1883 0.0242 -0.1545
H -435 -926 -1013 0.2317 -0.1066 0.3411
H 508 133 -157 0.1042 -0.2224 0.2847
H 265 -399 -157 0.2757 -0.2459 0.2385
H -1066 749 -107 0.3343 0.0976 -0.1041
H -56 128 -453 0.2336 0.1988 -0.1899
H 396 358 -162 0.0544 -0.0893 -0.1698
H -157 1006 -1114 0.0033 0.2086 -0.1498
H -137 -149 -457 0.0259 0.2157 0.0273
H 777 496 1167 -0.1070 0.0575 0.1663
H -341 -349 1080 -0.3155 -0.0760 0.1868
H 365 150 775 -0.3586 -0.0893 -0.2220
H -518 -416 851 -0.1535 0.0549 -0.2560